**Enthalpies of isomers of C2H7BN2O2, computed (gas phase, 298.15 K, ±0.3 kcal/mol)**

isomer: enthalpy above the lowest of these (kcal/mol)
- N=C(N)CB(O)O: 0.0
- N[C@H]1C[N@@]1B(O)O: 18.2
- NC/N=C/B(O)O: 21.2
- N[C@H]1N[C@H]1B(O)O: 29.1
- C/N=N/CB(O)O: 36.8